**Isomers of C5H8O3, computed (gas phase, 298.15 K, machine-learned potential, ±0.18 kcal/mol)**

isomer	enthalpy above the lowest of these (kcal/mol)
COCC(=O)/C=C\O	0.0
COCC(=O)/C=C/O	8.0